Bonds broken and formed, calculated (isolated molecules, 298.15 K, bond dissociation enthalpies in kJ/mol, machine-learned potential, ±2 kJ/mol)

COC(C)=NCC(F)F + O -> OC(F)F + CN=C(C)OC
Broken: C-C in COC(C)=NCC(F)F 356, O-H in O 496
Formed: C-O in OC(F)F 468, C-H in CN=C(C)OC 373
ΔH = 852 - 841 = 11 kJ/mol